## Reaction enthalpies from bond strengths, computed (gas phase, 298.15 K, bond dissociation enthalpies in kcal/mol, from a machine-learned potential, ±0.5 kcal/mol)

CN=CCC(C)C + chloromethane (CCl) -> CN=C(C)CC(C)C + hydrogen chloride (Cl); broken C-H in CN=CCC(C)C 96.5, C-Cl in chloromethane (CCl) 83.6; formed C-C in CN=C(C)CC(C)C 86.7, H-Cl in hydrogen chloride (Cl) 103.0; ΔH 180.1 - 189.7 = -9.6 kcal/mol